Relaxed molecules: calculated positions (Å); atoms in the order of the SMILES, hydrogens last

C=CC/N=C/C=C/C(F)(F)F

Double bonds: C1=C2, N4=C5, C6=C7

Angles: C1–C2–C3 124°, C2–C3–N4 110°, C3–N4–C5 117°, N4–C5–C6 120°, C5–C6–C7 122°, C6–C7–C8 123°, C7–C8–F9 113°, C7–C8–F10 111°, C7–C8–F11 111°, F9–C8–F10 108°, F9–C8–F11 107°, F10–C8–F11 107°

N4=C5 E: C3 and C6 on opposite sides
C6=C7 E: C5 and C8 on opposite sides

{"atoms": ["C", "C", "C", "N", "C", "C", "C", "C", "F", "F", "F", "H", "H", "H", "H", "H", "H", "H", "H"],
 "positions": [[0.12, -3.73, -1.24], [0.64, -3.05, -0.22], [-0.16, -2.15, 0.67], [0.45, -0.83, 0.73], [-0.26, 0.15, 0.36], [0.28, 1.51, 0.39], [-0.45, 2.56, 0.01], [0.06, 3.96, 0.04], [1.31, 4.05, 0.51], [0.05, 4.5, -1.18], [-0.71, 4.73, 0.82], [0.73, -4.39, -1.84], [-0.93, -3.65, -1.49], [1.69, -3.13, 0.02], [-1.2, -2.11, 0.32], [-0.16, -2.54, 1.69], [-1.29, 0.03, 0.01], [1.3, 1.62, 0.74], [-1.47, 2.46, -0.34]]}

C[S@](=O)CC(=N)OC(F)(F)F

Double bonds: S2=O3, C5=N6

Angles: C1–S2–O3 107°, C1–S2–C4 97°, O3–S2–C4 106°, S2–C4–C5 111°, C4–C5–N6 129°, C4–C5–O7 109°, N6–C5–O7 122°, C5–O7–C8 119°, O7–C8–F9 106°, O7–C8–F10 113°, O7–C8–F11 112°, F9–C8–F10 109°, F9–C8–F11 108°, F10–C8–F11 109°

{"atoms": ["C", "S", "O", "C", "C", "N", "O", "C", "F", "F", "F", "H", "H", "H", "H", "H", "H"],
 "positions": [[-0.4, -1.57, 1.45], [-1.72, -0.36, 1.49], [-2.7, -0.74, 0.45], [-0.77, 1.05, 0.81], [-0.15, 0.7, -0.51], [-0.69, 0.26, -1.54], [1.22, 0.89, -0.42], [2.01, 0.56, -1.48], [3.26, 0.82, -1.11], [1.74, 1.26, -2.56], [1.94, -0.73, -1.77], [-0.1, -1.73, 0.42], [-0.83, -2.49, 1.85], [0.43, -1.24, 2.07], [-1.51, 1.83, 0.69], [-0.03, 1.35, 1.55], [-1.69, 0.13, -1.38]]}